# Computed reaction enthalpies from bond strengths (isolated molecules, 298.15 K, bond dissociation enthalpies in kcal/mol, ±0.6 kcal/mol)

CC(C)(C)COC(=O)OCCF + hydrogen bromide (Br) → CC(C)(C)Br + COC(=O)OCCF
Broken: C-C in CC(C)(C)COC(=O)OCCF 88.5, Br-H in hydrogen bromide (Br) 87.2
Formed: C-Br in CC(C)(C)Br 71.1, C-H in COC(=O)OCCF 100.0
ΔH = 175.7 - 171.1 = 4.6 kcal/mol